Geometry, computed (isolated molecules, Å, at the energy minimum)

18
C7H7F3O
H -1.17 -1.71 -0.66
C 0.31 1.17 2.65
H 0.18 1.17 3.70
F 2.63 -0.76 -0.65
H -3.17 -0.17 -0.62
H -1.18 -0.70 0.77
C -2.15 0.13 -0.91
C 1.39 -1.21 -0.39
F 1.38 -1.63 0.88
C -1.04 -0.68 -0.31
C 0.49 1.18 1.46
C 0.34 -0.15 -0.67
H 1.69 1.47 -0.23
H 0.02 1.94 -0.43
O -1.98 1.05 -1.68
F 1.20 -2.29 -1.16
C 0.67 1.18 0.01
H 0.39 0.01 -1.75

Structure: C#CC[C@H](CC=O)C(F)(F)F